Calculated bond dissociation enthalpy by substituent (isolated molecules, 298.15 K, from a machine-learned potential, ±0.6 kcal/mol)

{"substituent": "fluoromethyl", "molecule": "CCCCF", "product": "C[CH]CCF + [H]", "bond_dissociation_enthalpy_kcal_per_mol": 98.9}
{"substituent": "difluoromethyl", "molecule": "CCCC(F)F", "product": "C[CH]CC(F)F + [H]", "bond_dissociation_enthalpy_kcal_per_mol": 99.1}
{"substituent": "ethynyl", "molecule": "C#CCCC", "product": "C#CC[CH]C + [H]", "bond_dissociation_enthalpy_kcal_per_mol": 99.7}
{"substituent": "4-methylphenyl", "molecule": "CCCc1ccc(C)cc1", "product": "C[CH]Cc1ccc(C)cc1 + [H]", "bond_dissociation_enthalpy_kcal_per_mol": 99.1}
{"substituent": "4-chlorophenyl", "molecule": "CCCc1ccc(Cl)cc1", "product": "C[CH]Cc1ccc(Cl)cc1 + [H]", "bond_dissociation_enthalpy_kcal_per_mol": 99.1}

{"substituent": "benzyl", "molecule": "O=C1OCCC1Cc1ccccc1", "product": "O=C1OC[CH]C1Cc1ccccc1 + [H]", "bond_dissociation_enthalpy_kcal_per_mol": 98.7}
{"substituent": "nitro", "molecule": "O=C1OCCC1[N+](=O)[O-]", "product": "O=C1OC[CH]C1[N+](=O)[O-] + [H]", "bond_dissociation_enthalpy_kcal_per_mol": 99.4}
{"substituent": "ethyl", "molecule": "CCC1CCOC1=O", "product": "CCC1[CH]COC1=O + [H]", "bond_dissociation_enthalpy_kcal_per_mol": 99.1}
{"substituent": "cyano", "molecule": "N#CC1CCOC1=O", "product": "N#CC1[CH]COC1=O + [H]", "bond_dissociation_enthalpy_kcal_per_mol": 100.5}
{"substituent": "methyl", "molecule": "CC1CCOC1=O", "product": "CC1[CH]COC1=O + [H]", "bond_dissociation_enthalpy_kcal_per_mol": 99.5}

{"substituent": "tert-butyl", "molecule": "CC(C)(C)c1cncc([N+](=O)[O-])c1", "product": "CC(C)(C)c1[c]c([N+](=O)[O-])cnc1 + [H]", "bond_dissociation_enthalpy_kcal_per_mol": 113.9}
{"substituent": "cyclopropyl", "molecule": "O=[N+]([O-])c1cncc(C2CC2)c1", "product": "O=[N+]([O-])c1[c]c(C2CC2)cnc1 + [H]", "bond_dissociation_enthalpy_kcal_per_mol": 114.7}
{"substituent": "chloro", "molecule": "O=[N+]([O-])c1cncc(Cl)c1", "product": "O=[N+]([O-])c1[c]c(Cl)cnc1 + [H]", "bond_dissociation_enthalpy_kcal_per_mol": 117.2}
{"substituent": "vinyl", "molecule": "C=Cc1cncc([N+](=O)[O-])c1", "product": "C=Cc1[c]c([N+](=O)[O-])cnc1 + [H]", "bond_dissociation_enthalpy_kcal_per_mol": 114.8}
{"substituent": "aminomethyl", "molecule": "NCc1cncc([N+](=O)[O-])c1", "product": "NCc1[c]c([N+](=O)[O-])cnc1 + [H]", "bond_dissociation_enthalpy_kcal_per_mol": 115.4}